# Electron affinities of radicals (calculated, isolated molecules, 298.15 K, ±3 kJ/mol)

radical	anion	electron affinity (kJ/mol)
CC(C)C1CN([NH])CCO1	CC(C)C1CN([NH-])CCO1	33.2
N#CC1(C[N]c2csnn2)CCC(C=O)C1	N#CC1(C[N-]c2csnn2)CCC(C=O)C1	244.8
N#CC1(CNc2csnn2)CC[C](C=O)C1	N#CC1(CNc2csnn2)CC[C-](C=O)C1	255.5
[NH]c1ccc(C=Nc2ccnnc2)c(NN)c1C(=O)O	[NH-]c1ccc(C=Nc2ccnnc2)c(NN)c1C(=O)O	354.6